**Conformers (calculated, gas phase, atoms numbered as in the SMILES, hydrogens last, ±0.1 kcal/mol)**

CS[C@@]12CCCC[C@H]1NCC2:

conformer: shape, ΔE (kcal/mol)
1: C1-S2-C3-C4 58°; S2 on C3 axial; C11 on C3 equatorial; N9 on C8 equatorial, 0.00
2: C1-S2-C3-C4 51°; S2 on C3 axial; C11 on C3 equatorial; N9 on C8 equatorial, 1.58
3: C1-S2-C3-C4 165°; S2 on C3 axial; C11 on C3 equatorial; N9 on C8 equatorial, 2.02
4: C1-S2-C3-C4 152°; S2 on C3 axial; C11 on C3 equatorial; N9 on C8 equatorial, 2.46

O=C(O)N(c1ccco1)[C@@H]1CO1:

1: O1-C2-O3-H13 0°; O1-C2-N4-C5 -4°; C2-N4-C5-C6 -92°; C2-N4-C10-C11 -178°, 0.00
2: O1-C2-O3-H13 -1°; O1-C2-N4-C5 -10°; C2-N4-C5-C6 110°; C2-N4-C10-C11 -59°, 2.12
3: O1-C2-O3-H13 -1°; O1-C2-N4-C5 -8°; C2-N4-C5-C6 21°; C2-N4-C10-C11 -56°, 2.30
4: O1-C2-O3-H13 165°; O1-C2-N4-C5 1°; C2-N4-C5-C6 -4°; C2-N4-C10-C11 121°; hydrogen bond O3-H···O12 1.80 Å, 4.39
5: O1-C2-O3-H13 -178°; O1-C2-N4-C5 168°; C2-N4-C5-C6 -170°; C2-N4-C10-C11 -60°, 4.51

COC(=O)[C@@H]1[C@@H](C)CCSCN1[C@@](N)(O)c1ccc(O)cc1:

1: C1-O2-C3-O4 -4°; O2-C3-C5-C6 -14°; C11-N12-C13-N14 177°; N12-C13-N14-H37 165°; N12-C13-O15-H39 -24°; hydrogen bond O15-H···O4 1.84 Å, 0.00
2: C1-O2-C3-O4 0°; O2-C3-C5-C6 -19°; C11-N12-C13-N14 -179°; N12-C13-N14-H37 -80°; N12-C13-O15-H39 -31°; hydrogen bond O15-H···O4 1.83 Å, 1.59
3: C1-O2-C3-O4 -2°; O2-C3-C5-C6 34°; C11-N12-C13-N14 178°; N12-C13-N14-H37 -164°; N12-C13-O15-H39 -75°; hydrogen bond O15-H···O4 2.12 Å, 2.77
4: C1-O2-C3-O4 -7°; O2-C3-C5-C6 55°; C11-N12-C13-N14 -180°; N12-C13-N14-H37 54°; N12-C13-O15-H39 -155°; hydrogen bond N14-H···O4 2.29 Å, 2.99
5: C1-O2-C3-O4 -3°; O2-C3-C5-C6 42°; C11-N12-C13-N14 -67°; N12-C13-N14-H37 -76°; N12-C13-O15-H39 47°; hydrogen bond N14-H···O4 2.24 Å, 4.62

COC(=O)[C@@H]1[C@@H](C)CCSCN1[C@](N)(O)c1ccc(O)cc1:

1: C1-O2-C3-O4 -3°; O2-C3-C5-C6 66°; C11-N12-C13-N14 -158°; N12-C13-N14-H37 -66°; N12-C13-O15-H39 -50°, 0.00
2: C1-O2-C3-O4 2°; O2-C3-C5-C6 -96°; C11-N12-C13-N14 -174°; N12-C13-N14-H37 154°; N12-C13-O15-H39 -45°, 1.57
3: C1-O2-C3-O4 1°; O2-C3-C5-C6 -90°; C11-N12-C13-N14 54°; N12-C13-N14-H37 -169°; N12-C13-O15-H39 -29°; hydrogen bond O15-H···O4 1.92 Å, 1.88
4: C1-O2-C3-O4 -2°; O2-C3-C5-C6 76°; C11-N12-C13-N14 85°; N12-C13-N14-H37 -58°; N12-C13-O15-H39 -83°, 2.35
5: C1-O2-C3-O4 0°; O2-C3-C5-C6 -180°; C11-N12-C13-N14 -174°; N12-C13-N14-H37 -151°; N12-C13-O15-H39 -45°, 2.37

COC(=O)[C@@H]1[C@H](C)CCSCN1[C@](N)(O)c1ccc(O)cc1:

1: C1-O2-C3-O4 1°; O2-C3-C5-C6 -66°; C11-N12-C13-N14 -169°; N12-C13-N14-H37 78°; N12-C13-O15-H39 -42°, 0.00
2: C1-O2-C3-O4 -5°; O2-C3-C5-C6 -2°; C11-N12-C13-N14 175°; N12-C13-N14-H37 -169°; N12-C13-O15-H39 56°; hydrogen bond O15-H···O4 1.80 Å, 0.52
3: C1-O2-C3-O4 4°; O2-C3-C5-C6 -80°; C11-N12-C13-N14 -177°; N12-C13-N14-H37 76°; N12-C13-O15-H39 -47°, 0.98
4: C1-O2-C3-O4 3°; O2-C3-C5-C6 -78°; C11-N12-C13-N14 -177°; N12-C13-N14-H37 77°; N12-C13-O15-H39 -48°, 1.06
5: C1-O2-C3-O4 -4°; O2-C3-C5-C6 99°; C11-N12-C13-N14 -176°; N12-C13-N14-H37 85°; N12-C13-O15-H39 -48°, 1.93

CC(C)C[C@@H](CN)CO:

1: C1-C2-C4-C5 -179°; C2-C4-C5-C6 55°; C4-C5-C6-N7 60°; C5-C6-N7-H22 171°; C4-C5-C8-O9 -59°; hydrogen bond O9-H···N7 2.00 Å, 0.00
2: C1-C2-C4-C5 -61°; C2-C4-C5-C6 104°; C4-C5-C6-N7 -173°; C5-C6-N7-H22 -173°; C4-C5-C8-O9 173°; hydrogen bond O9-H···N7 1.95 Å, 1.11
3: C1-C2-C4-C5 180°; C2-C4-C5-C6 -180°; C4-C5-C6-N7 -175°; C5-C6-N7-H22 53°; C4-C5-C8-O9 -60°, 3.19
4: C1-C2-C4-C5 -179°; C2-C4-C5-C6 55°; C4-C5-C6-N7 58°; C5-C6-N7-H22 -54°; C4-C5-C8-O9 179°, 3.28
5: C1-C2-C4-C5 178°; C2-C4-C5-C6 62°; C4-C5-C6-N7 -174°; C5-C6-N7-H22 73°; C4-C5-C8-O9 -60°, 3.46